# Geometry, calculated (gas phase, Å, at the energy minimum)

## CC(=O)CNCO, C4H9NO2

16
C4H9NO2
H 1.940 2.215 0.469
C 2.162 1.166 0.275
H 0.103 0.380 -1.489
H -1.921 0.392 0.637
C 0.919 0.338 0.455
H -2.726 -1.541 -0.654
H -1.071 -1.613 -1.280
C -1.686 -1.327 -0.420
H 2.938 0.822 0.951
N -1.528 0.095 -0.245
H 2.510 1.096 -0.756
C -0.231 0.670 -0.488
O 0.855 -0.541 1.290
H -0.552 -1.795 1.064
H -0.319 1.759 -0.519
O -1.392 -2.115 0.710

Rotational constants (GHz): 5.122, 1.705, 1.368

## CC(=O)CNCOC(C)=O, C6H11NO3

21
C6H11NO3
H 1.961 -0.209 0.931
H 0.119 2.316 -1.210
H -3.633 0.566 -0.408
H 2.445 -3.767 -0.134
H 3.342 -2.505 0.732
C 0.186 1.560 -0.434
C -3.416 1.288 0.374
H 0.854 0.133 -1.721
O -1.838 3.103 0.270
C 2.355 -2.825 0.396
C -2.078 1.928 0.142
H -3.391 0.754 1.324
O 1.735 -1.910 -1.718
H 0.333 -0.821 0.657
H 0.507 2.024 0.496
C 1.789 -1.773 -0.516
N 1.070 0.531 -0.816
O -1.156 1.020 -0.214
C 1.262 -0.522 0.151
H 1.732 -2.945 1.282
H -4.181 2.054 0.415

Rotational constants (GHz): 3.208, 0.511, 0.486

## CC(=O)NCNCC(C)C, C7H16N2O

26
C7H16N2O
H -1.358 0.356 3.203
H -1.066 1.751 2.163
H 0.178 -1.094 1.797
H -2.713 1.181 2.438
H 0.597 1.410 -1.623
C -1.682 0.861 2.291
C -1.567 -0.079 1.097
H 0.276 -1.383 -2.291
C -2.482 -1.284 1.260
H -0.967 -0.280 -1.688
H 0.993 -1.809 -0.189
H -2.375 -1.972 0.424
H 2.619 2.417 -1.582
C 3.142 1.506 -1.867
H -2.230 -1.824 2.174
O 2.771 -0.850 -1.666
C 0.038 -0.660 -1.514
H -3.525 -0.974 1.330
H 4.037 1.390 -1.262
N 0.948 0.472 -1.664
N 0.096 -1.346 -0.249
H -1.877 0.474 0.204
H 3.446 1.588 -2.909
C 2.290 0.271 -1.714
C -0.113 -0.508 0.923
H 0.526 0.387 0.913

Rotational constants (GHz): 2.675, 0.596, 0.544

## CC(=O)NCNCC(F)(F)F, C5H9F3N2O

20
C5H9F3N2O
H 1.091 1.711 -1.030
C 0.088 1.356 -0.801
C -1.205 -0.662 -1.176
H -0.629 1.913 -1.397
C 0.798 1.340 1.576
F 0.166 -0.936 1.838
H -1.114 1.267 0.827
C 1.212 -0.110 1.769
H 0.833 -0.596 -1.241
O -2.226 -0.057 -0.890
C -1.205 -2.126 -1.532
F 2.004 -0.557 0.774
H 0.437 1.677 2.546
F 1.913 -0.247 2.901
H -1.891 -2.646 -0.871
H 1.712 1.892 1.355
H -0.216 -2.574 -1.463
N -0.202 1.627 0.586
H -1.568 -2.234 -2.553
N 0.002 -0.035 -1.219

Rotational constants (GHz): 1.795, 0.741, 0.648

## CC(=O)NCNCC=O, C5H10N2O2

19
C5H10N2O2
H 0.450 1.892 1.857
C 0.237 0.967 2.394
C 0.190 -0.156 1.391
H -2.217 -1.491 -0.419
H -1.326 0.130 -1.902
C -1.167 -1.208 -0.378
C 1.113 0.895 -1.368
H 1.038 0.778 3.101
H -0.707 1.084 2.923
H 2.209 1.028 -1.389
C 0.618 -0.443 -1.861
N -1.006 -0.319 0.763
H -1.694 0.401 0.898
O 0.389 1.793 -1.007
O 1.162 -0.851 1.138
H 1.202 -1.218 -1.365
H 0.874 -0.485 -2.926
H -0.573 -2.095 -0.173
N -0.793 -0.701 -1.678

Rotational constants (GHz): 2.209, 1.431, 1.155

## CC(=O)NCNCO, C4H10N2O2

18
C4H10N2O2
N -0.524 0.427 0.865
N 1.771 -0.509 0.756
C 2.066 -0.866 -0.608
C -1.198 0.564 -0.298
O 1.014 -1.438 -1.353
C 0.920 0.625 0.988
H -1.045 0.182 1.687
C -2.691 0.379 -0.232
H 2.857 -1.611 -0.586
H -3.046 0.105 0.759
H 1.491 -1.315 1.297
H 0.430 -0.714 -1.617
H 1.198 1.406 0.283
H 2.439 0.034 -1.103
H -2.974 -0.392 -0.944
H 1.087 0.991 1.999
O -0.632 0.824 -1.354
H -3.166 1.308 -0.540

Rotational constants (GHz): 3.345, 1.440, 1.162